Reaction enthalpies from bond strengths, calculated (isolated molecules, 298.15 K, bond dissociation enthalpies in kJ/mol, machine-learned potential, ±2 kJ/mol)

C=COC(Cl)C=C + chlorine (ClCl) → C=COC(Cl)Cl + vinyl chloride (C=CCl); broken C-C in C=COC(Cl)C=C 416.3, Cl-Cl in chlorine (ClCl) 242.0; formed C-Cl in C=COC(Cl)Cl 332.9, C-Cl in vinyl chloride (C=CCl) 396.0; ΔH 658.3 - 728.9 = -70.6 kJ/mol